Bond dissociation enthalpies of C=Cc1cncc(C=C)c1 (calculated, gas phase, 298.15 K, ±0.02 eV):

bond: radicals formed, bond dissociation enthalpy (eV)
- C-H: C=[C]c1cncc(C=C)c1 + [H], 4.491
- C-H: C=Cc1[c]ncc(C=C)c1 + [H], 4.618
- C-H: [CH]=Cc1cncc(C=C)c1 + [H], 4.811
- C-H: C=Cc1[c]c(C=C)cnc1 + [H], 4.824
- C-C: [CH]=C + C=Cc1c[c]cnc1, 5.040